Calculated bonds broken and formed (gas phase, 298.15 K, bond dissociation enthalpies in kcal/mol, ±0.6 kcal/mol)

COCCc1cccc(-c2ccccc2)c1 + N (ammonia) → COCCN + c1ccc(-c2ccccc2)cc1 (biphenyl): ΔH 11.2 kcal/mol
  broken: C-C in COCCc1cccc(-c2ccccc2)c1 103.7, N-H in N (ammonia) 107.2
  formed: C-N in COCCN 87.1, C-H in c1ccc(-c2ccccc2)cc1 (biphenyl) 112.6

COCCc1cccc(C(=O)O)c1 + CCl (chloromethane) → CCCOC + O=C(O)c1cccc(Cl)c1: ΔH 0.9 kcal/mol
  broken: C-C in COCCc1cccc(C(=O)O)c1 104.2, C-Cl in CCl (chloromethane) 83.6
  formed: C-C in CCCOC 90.3, C-Cl in O=C(O)c1cccc(Cl)c1 96.6

COCCc1cccc(CO)c1 + ClCl (chlorine) → OCc1cccc(CCl)c1 + COCCl: ΔH -22.5 kcal/mol
  broken: C-C in COCCc1cccc(CO)c1 74.8, Cl-Cl in ClCl (chlorine) 57.8
  formed: C-Cl in OCc1cccc(CCl)c1 71.7, C-Cl in COCCl 83.4

COCCc1cccc(OC(C)=O)c1 + [H][H] (hydrogen) → COCCc1cccc(O)c1 + CC=O (acetaldehyde): ΔH 3.8 kcal/mol
  broken: O-C in COCCc1cccc(OC(C)=O)c1 75.8, H-H in [H][H] (hydrogen) 104.1
  formed: O-H in COCCc1cccc(O)c1 87.0, C-H in CC=O (acetaldehyde) 89.1

COCCc1cccc(S(C)(=O)=O)c1 + OO (hydrogen peroxide) → COO (methyl hydroperoxide) + CS(=O)(=O)c1cccc(CCO)c1: ΔH -2.7 kcal/mol
  broken: O-C in COCCc1cccc(S(C)(=O)=O)c1 86.7, O-O in OO (hydrogen peroxide) 50.1
  formed: O-O in COO (methyl hydroperoxide) 44.1, C-O in CS(=O)(=O)c1cccc(CCO)c1 95.4

COCCc1cccc(S)c1 + Br (hydrogen bromide) → CBr (bromomethane) + OCCc1cccc(S)c1: ΔH -5.2 kcal/mol
  broken: C-O in COCCc1cccc(S)c1 83.7, Br-H in Br (hydrogen bromide) 87.2
  formed: C-Br in CBr (bromomethane) 70.2, O-H in OCCc1cccc(S)c1 105.9